Conformers, calculated (isolated molecules, atoms numbered as in the SMILES, hydrogens last, ±0.004 eV)

O=C(NCc1cccs1)O[C@H]1CCCc2c(/C=N\O)cccc2O1:

{"conformer": "1", "shape": "O1-C2-N3-C4 13°; C2-N3-C4-C5 75°; N3-C4-C5-C6 -85°; O1-C2-O10-C11 -14°; C2-O10-C11-C12 165°", "relative_energy_ev": 0.000}
{"conformer": "2", "shape": "O1-C2-N3-C4 -13°; C2-N3-C4-C5 -79°; N3-C4-C5-C6 83°; O1-C2-O10-C11 -10°; C2-O10-C11-C12 165°", "relative_energy_ev": 0.004}
{"conformer": "3", "shape": "O1-C2-N3-C4 8°; C2-N3-C4-C5 -157°; N3-C4-C5-C6 -124°; O1-C2-O10-C11 -2°; C2-O10-C11-C12 87°", "relative_energy_ev": 0.122}
{"conformer": "4", "shape": "O1-C2-N3-C4 166°; C2-N3-C4-C5 -70°; N3-C4-C5-C6 118°; O1-C2-O10-C11 -3°; C2-O10-C11-C12 88°", "relative_energy_ev": 0.169}

O=C(NCc1ccncc1C(F)(F)F)c1ncncc1F:

{"conformer": "1", "shape": "O1-C2-N3-C4 5°; C2-N3-C4-C5 84°; N3-C4-C5-C6 -89°; C9-C10-C11-F12 -114°; O1-C2-C15-N16 -174°", "relative_energy_ev": 0.000}
{"conformer": "2", "shape": "O1-C2-N3-C4 3°; C2-N3-C4-C5 -93°; N3-C4-C5-C6 18°; C9-C10-C11-F12 -114°; O1-C2-C15-N16 179°", "relative_energy_ev": 0.055}